## Electron affinities of radicals (computed, isolated molecules, 298.15 K, ±0.5 kcal/mol)

radical	anion	electron affinity (kcal/mol)
FC(F)C1CC[N]CN1	FC(F)C1CC[N-]CN1	28.4
FC(F)C1CCNC[N]1	FC(F)C1CCNC[N-]1	34.1
COC[CH]C(=O)CCO	COC[CH-]C(=O)CCO	57.0
COCCC(=O)[CH]CO	COCCC(=O)[CH-]CO	51.1
COCCC(=O)CC[O]	COCCC(=O)CC[O-]	56.5
[C]#CCCC#CBr	[C-]#CCCC#CBr	71.7
CN(C)C(=O)[CH]B(O)O	CN(C)C(=O)[CH-]B(O)O	53.2
CN(C)C(=O)CB([O])O	CN(C)C(=O)CB([O-])O	73.4